## Isomers, computed (gas phase, 298.15 K)

### C7H7F3O2S (±0.6 kcal/mol)

{"isomer": "C=C/C=C(/C(=O)C(F)(F)F)[S@@](C)=O", "enthalpy_above_the_lowest_of_these_kcal_per_mol": 51.7}
{"isomer": "C#CCCC(=S)OCOC(F)(F)F", "enthalpy_above_the_lowest_of_these_kcal_per_mol": 51.5}
{"isomer": "C=C/C=C(/C(=O)[S@@](C)=O)C(F)(F)F", "enthalpy_above_the_lowest_of_these_kcal_per_mol": 50.1}
{"isomer": "CC#CCC(=S)OCOC(F)(F)F", "enthalpy_above_the_lowest_of_these_kcal_per_mol": 49.7}
{"isomer": "C=C[C@@H](C=O)S/C=C\\OC(F)(F)F", "enthalpy_above_the_lowest_of_these_kcal_per_mol": 40.6}
{"isomer": "FC(F)(F)OCSCc1ccco1", "enthalpy_above_the_lowest_of_these_kcal_per_mol": 18.8}
{"isomer": "FC(F)(F)OCOCc1cccs1", "enthalpy_above_the_lowest_of_these_kcal_per_mol": 13.7}
{"isomer": "O[C@@H](Cc1cccs1)OC(F)(F)F", "enthalpy_above_the_lowest_of_these_kcal_per_mol": 0.0}

### C7H10S2 (±0.19 kcal/mol)

{"isomer": "C=CC(C=C)S/C=C/S", "enthalpy_above_the_lowest_of_these_kcal_per_mol": 1.7}
{"isomer": "C=CC(C=C)S/C=C\\S", "enthalpy_above_the_lowest_of_these_kcal_per_mol": 0.0}